## Reaction energies (calculated, gas phase, 298.15 K, ±0.5 kcal/mol)

| reaction | heat of reaction (kcal/mol) | ΔG (kcal/mol) |
| --- | --- | --- |
| CN=C(C)C(N)=O + [H][H] ⇌ CNC(C)C(N)=O | -19.6 | -9.9 |
| CN=C(C)C(N)=O + ClCl ⇌ CC(=NCCl)C(N)=O + Cl | -27.4 | -26.5 |
| CN=C(C)C(N)=O + ClCl ⇌ CN=C(CCl)C(N)=O + Cl | -24.9 | -23.8 |
| CN=C(C)C(N)=O + C ⇌ CC(N)=O + CC=NC | 6.6 | 4.0 |
| CN=C(C)C(N)=O + O ⇌ CN=C(C)C(=O)O + N | 2.8 | 3.3 |
| CN=C(C)C1CC1 + [H][H] ⇌ CNC(C)C1CC1 | -19.3 | -9.5 |
| CN=C(C)C1CC1 + ClCl ⇌ CC(=NCCl)C1CC1 + Cl | -28.9 | -27.2 |
| CN=C(C)C1CC1 + [H][H] ⇌ CCCC(C)=NC | -35.4 | -27.6 |
| CN=C(C)C1CC1 + C ⇌ CC + CN=CC1CC1 | 4.5 | 4.5 |
| CN=C(C)C1CC1 + ClCl ⇌ CN=C(CCl)C1CC1 + Cl | -25.6 | -24.0 |
| CN=C(C)C1CC1 + [H][H] ⇌ CN=C(C)C(C)C | -36.3 | -27.9 |
| CN=C(C)C1CCC1 + [H][H] ⇌ CCC(C)C(C)=NC | -34.8 | -27.2 |
| CN=C(C)C1CCC1 + ClCl ⇌ CN=C(C)C1CC(Cl)C1 + Cl | -32.3 | -31.7 |
| CN=C(C)C1CCC1 + [H][H] ⇌ CNC(C)C1CCC1 | -19.1 | -9.1 |
| CN=C(C)C1CCC1 + ClCl ⇌ CN=C(C)C1CCC1Cl + Cl | -33.0 | -32.3 |
| CN=C(C)C1CCC1 + C ⇌ CC1CCC1 + CC=NC | 4.8 | 3.7 |
| CN=C(C)C1CCC1 + [H][H] ⇌ CCCCC(C)=NC | -33.5 | -25.8 |
| CN=C(C)C1CCC1 + C ⇌ CC + CN=CC1CCC1 | 5.2 | 5.1 |
| CN=C(C)C=O + ClCl ⇌ CC(C=O)=NCCl + Cl | -27.0 | -26.4 |
| CN=C(C)C=O + CO ⇌ CN=C(C)C(O)OC | -12.2 | 0.4 |
| CN=C(C)C=O + [H][H] ⇌ CN=C(C)CO | -19.3 | -10.5 |
| CN=C(C)C=O + [H][H] ⇌ CNC(C)C=O | -18.5 | -9.1 |
| CN=C(C)C=O + ClCl ⇌ CN=C(C=O)CCl + Cl | -24.5 | -23.6 |
| CN=C(C)C=O + C ⇌ CC + CN=CC=O | 7.2 | 7.0 |
| CN=C(C)C=O + CN ⇌ CN=CC(C)=NC + O | -6.4 | -5.1 |
| CN=C(C)C=O + O ⇌ CN=C(C)C(O)O | -7.0 | 4.2 |